# Calculated bonds broken and formed (isolated molecules, 298.15 K, bond dissociation enthalpies in kJ/mol, machine-learned potential, ±2 kJ/mol)

OC1CCCC(O)N1 + hydrogen chloride, Cl → OC1CCCC(O)(Cl)N1 + hydrogen, [H][H]
Broken: C-H in OC1CCCC(O)N1 391.6, Cl-H in hydrogen chloride, Cl 431.1
Formed: C-Cl in OC1CCCC(O)(Cl)N1 347.6, H-H in hydrogen, [H][H] 435.4
ΔH = 822.7 - 783.0 = 39.7 kJ/mol